**Bond dissociation enthalpies of BrC=C=CBr (computed, isolated molecules, 298.15 K, from a machine-learned potential, ±0.017 eV)**

bond: radicals formed, bond dissociation enthalpy (eV)
- C-Br: [Br] + [CH]=C=CBr, 2.425
- C-H: Br[C]=C=CBr + [H], 4.040